Calculated geometry and vibrations (gas phase, Å, at the energy minimum):

N#CC1(C#N)CCCCC1, C8H10N2:

20
C8H10N2
H 0.442 -1.641 -1.187
H 0.612 2.248 0.322
C -0.346 1.035 -1.205
H -0.873 1.882 -1.643
C -0.150 -1.109 0.809
C -0.013 1.359 0.246
C -1.185 -0.234 -1.311
N 1.025 0.737 3.476
C 0.704 0.173 0.932
H 0.379 -1.938 1.278
C 2.013 -0.046 0.291
H -0.927 1.546 0.812
C 0.916 0.486 2.353
H -1.389 -0.461 -2.356
H -1.103 -2.305 -0.690
N 3.011 -0.228 -0.262
H 0.581 0.911 -1.770
H -1.066 -0.935 1.377
H -2.151 -0.069 -0.824
C -0.480 -1.412 -0.647

Harmonic vibrations (cm^-1): 112, 128, 135, 159, 256, 259, 351, 380, 422, 459, 523, 532, 578, 579, 670, 800, 840, 862, 923, 957, 966, 982, 1057, 1078, 1109, 1112, 1172, 1201, 1221, 1303, 1308, 1321, 1352, 1380, 1390, 1396, 1400, 1486, 1492, 1496, 1501, 1512, 2294, 2295, 3026, 3042, 3043, 3051, 3053, 3091, 3095, 3098, 3110, 3112
Zero-point energy: 105.0 kcal/mol
Entropy at 298.15 K (vibrations below 60 cm^-1 counted as 60): 389.1 J/(mol K)
Rotational constants (GHz): 1.941, 1.126, 1.000

N#C[C@]1(C(=O)NC(=O)Oc2ccncn2)CCN(C=O)[C@H]1[N+](=O)[O-], C12H10N6O6:

34
C12H10N6O6
N -4.937 0.835 -3.227
C -2.329 1.156 -2.604
N 0.687 0.960 2.149
O 1.268 1.191 3.187
H 1.126 2.029 -1.866
C 0.786 -0.452 1.544
H 3.960 -0.946 0.577
H 1.081 -2.585 4.110
N 1.593 -2.538 -1.111
C 1.916 0.878 -0.421
C 0.546 -1.877 3.464
O -0.766 -0.297 -0.903
N 0.944 1.175 -1.360
O 0.030 1.755 1.493
C -3.232 1.021 -1.560
H -4.254 0.968 -5.163
C 1.641 -1.584 -0.460
C -3.967 0.980 -4.121
H 3.307 -1.493 3.197
N 1.326 -1.373 2.464
N -2.663 1.141 -3.873
H 3.408 0.333 1.663
C -4.551 0.857 -1.947
C 1.837 -0.418 0.409
H -5.330 0.743 -1.205
O 2.860 1.617 -0.296
O -0.986 1.411 -2.385
H 2.900 -2.663 1.922
C 2.753 -1.641 2.273
H -2.931 1.039 -0.526
O -0.615 -1.573 3.616
C -0.327 0.654 -1.479
H -0.224 -0.682 1.230
C 3.142 -0.619 1.211

Harmonic vibrations (cm^-1): 16, 24, 38, 40, 65, 70, 82, 102, 106, 130, 136, 142, 169, 182, 204, 231, 255, 268, 285, 305, 364, 369, 385, 418, 437, 464, 494, 517, 541, 553, 584, 646, 648, 675, 695, 726, 736, 757, 762, 772, 816, 826, 864, 875, 894, 906, 979, 981, 1006, 1007, 1019, 1020, 1030, 1032, 1087, 1096, 1128, 1161, 1188, 1214, 1225, 1237, 1242, 1263, 1278, 1304, 1336, 1338, 1342, 1346, 1359, 1388, 1419, 1424, 1434, 1495, 1498, 1524, 1533, 1614, 1630, 1632, 1765, 1777, 1844, 2291, 3018, 3060, 3105, 3120, 3167, 3192, 3196, 3204, 3240, 3595
Zero-point energy: 150.1 kcal/mol
Entropy at 298.15 K (vibrations below 60 cm^-1 counted as 60): 636.9 J/(mol K)
Rotational constants (GHz): 0.461, 0.148, 0.137

N#C[C@]1(C(=O)NC(=O)Oc2ccncn2)CCN(C=O)[C@@H]1[N+](=O)[O-], C12H10N6O6:

34
C12H10N6O6
N -1.555 -1.948 1.672
O 2.133 1.607 2.059
N 0.115 1.072 1.028
C 0.907 2.058 1.577
O 0.657 3.212 1.678
C -0.994 0.743 -3.567
H 0.537 0.136 1.019
H -3.613 -0.792 -0.766
C 4.422 -1.079 2.612
C 3.890 0.193 2.648
C -2.945 0.871 -1.980
C -1.708 -0.042 -0.114
N -0.967 -1.806 -1.749
H -3.714 0.777 0.064
C -3.138 0.177 -0.633
C -0.911 -0.312 -1.413
N -1.587 0.476 -2.366
H 2.111 -2.655 0.979
H -3.004 1.953 -1.879
C 2.654 0.349 2.027
N 3.806 -2.116 2.021
O -1.919 -2.207 -2.391
C -1.620 -1.118 0.871
C 2.640 -1.848 1.465
O 0.104 0.335 -3.866
H 4.383 1.026 3.123
H -3.670 0.525 -2.714
H 5.378 -1.288 3.072
N 2.029 -0.652 1.438
H -1.614 1.366 -4.224
C -1.144 1.270 0.501
O -1.758 2.299 0.466
H 0.153 -0.103 -1.359
O -0.056 -2.477 -1.299

Harmonic vibrations (cm^-1): 7, 26, 34, 38, 49, 65, 70, 76, 106, 120, 135, 142, 149, 186, 225, 234, 239, 255, 281, 315, 350, 363, 380, 401, 420, 478, 514, 531, 546, 552, 561, 628, 672, 684, 697, 728, 750, 778, 782, 807, 827, 853, 860, 890, 900, 928, 974, 985, 990, 995, 1017, 1022, 1026, 1032, 1083, 1101, 1127, 1159, 1163, 1193, 1234, 1247, 1252, 1256, 1282, 1312, 1323, 1336, 1337, 1338, 1364, 1387, 1421, 1423, 1432, 1483, 1503, 1529, 1606, 1620, 1634, 1642, 1763, 1802, 1893, 2292, 3024, 3076, 3098, 3129, 3145, 3164, 3194, 3206, 3223, 3238
Zero-point energy: 149.7 kcal/mol
Entropy at 298.15 K (vibrations below 60 cm^-1 counted as 60): 642.7 J/(mol K)
Rotational constants (GHz): 0.377, 0.181, 0.156

N#C[C@]1(C(=O)Oc2c[nH]nn2)Cc2c(cnnc2S(N)(=O)=O)N1, C10H8N8O4S:

31
C10H8N8O4S
H -0.444 -3.146 2.713
N -1.854 -1.229 4.927
N 2.571 -0.343 -2.868
C -0.811 0.969 -0.684
C 0.334 -0.537 -2.081
H -1.030 -2.062 -1.946
H -0.897 -2.984 5.251
O 0.855 3.571 -0.707
N -2.094 -0.537 3.850
O -1.711 -0.616 1.571
N 3.245 3.506 -1.295
C -1.267 -1.253 0.484
C -2.993 -0.258 -0.934
H 2.980 3.893 -2.189
O 2.469 2.339 0.728
N -4.137 -0.155 -1.056
C -1.568 -1.200 2.803
N -0.945 -1.055 -1.941
C 1.415 -1.004 -2.824
N -1.180 -2.320 4.553
C -1.541 -0.405 -0.775
S 2.017 2.758 -0.554
H -1.364 1.727 -1.237
O -0.729 -2.324 0.458
C 1.704 1.270 -1.478
C 0.477 0.644 -1.380
N 2.721 0.795 -2.196
H 1.380 -1.920 -3.397
H 4.070 2.924 -1.353
H -0.706 1.310 0.342
C -0.966 -2.360 3.218

Harmonic vibrations (cm^-1): 17, 24, 25, 43, 62, 69, 90, 105, 136, 145, 182, 211, 225, 254, 281, 305, 314, 334, 342, 374, 387, 417, 441, 450, 493, 515, 535, 566, 580, 590, 593, 620, 641, 653, 672, 696, 729, 735, 754, 765, 799, 806, 855, 878, 901, 917, 929, 985, 1010, 1028, 1054, 1066, 1088, 1104, 1119, 1137, 1164, 1183, 1201, 1216, 1234, 1276, 1284, 1312, 1315, 1327, 1355, 1371, 1421, 1450, 1482, 1502, 1507, 1594, 1604, 1616, 1625, 1808, 2298, 3084, 3152, 3202, 3331, 3527, 3576, 3638, 3665
Zero-point energy: 130.6 kcal/mol
Entropy at 298.15 K (vibrations below 60 cm^-1 counted as 60): 608.8 J/(mol K)
Rotational constants (GHz): 0.365, 0.158, 0.138

N#C[C@]1(C(=O)c2cc(C(=O)OCCO)n[nH]2)CCO[C@H]1Cl, C12H12ClN3O5:

33
C12H12ClN3O5
C -1.495 -4.869 -0.811
C 0.837 -3.053 0.153
H -1.023 5.409 -0.761
H 1.112 4.494 -0.311
O -2.439 -4.036 -1.458
C 1.593 1.981 0.148
H -2.033 -3.174 -1.577
H -1.325 1.518 -0.624
H -0.419 -5.007 1.050
C 0.368 4.215 0.430
C 0.657 -0.469 0.321
H -0.602 -5.011 -1.423
C 0.262 2.685 0.440
N 2.611 -1.441 -0.310
O 1.499 -4.046 0.028
C -0.287 2.209 1.714
H 0.673 4.606 1.396
C -1.040 4.660 0.027
C 1.596 0.519 0.088
C -1.106 -4.332 0.544
O -1.720 3.483 -0.461
N 2.733 -0.125 -0.282
C -0.819 2.475 -0.649
O -0.487 -3.037 0.405
C 1.344 -1.667 0.058
H -1.626 5.025 0.866
H -1.977 -5.837 -0.681
H -1.987 -4.150 1.152
Cl -0.026 2.566 -2.278
H 3.604 0.315 -0.529
O 2.607 2.614 -0.045
N -0.730 1.844 2.718
H -0.356 -0.364 0.665

Harmonic vibrations (cm^-1): 20, 24, 42, 56, 62, 67, 82, 94, 105, 113, 131, 152, 162, 206, 235, 257, 276, 282, 322, 343, 360, 379, 403, 444, 456, 488, 532, 535, 611, 626, 634, 705, 725, 747, 763, 788, 795, 803, 841, 861, 868, 889, 913, 937, 989, 998, 1015, 1037, 1044, 1094, 1104, 1127, 1138, 1156, 1158, 1187, 1218, 1232, 1246, 1251, 1263, 1293, 1314, 1321, 1340, 1347, 1388, 1404, 1406, 1430, 1434, 1465, 1478, 1494, 1501, 1510, 1534, 1587, 1742, 1810, 2286, 3047, 3084, 3087, 3106, 3115, 3136, 3156, 3160, 3166, 3280, 3642, 3840
Zero-point energy: 153.4 kcal/mol
Entropy at 298.15 K (vibrations below 60 cm^-1 counted as 60): 624.6 J/(mol K)
Rotational constants (GHz): 0.475, 0.155, 0.142